Computed geometry (isolated molecules, Å, at the energy minimum)

**C#CC[C@@H](O)CC(=O)C[SiH3], C7H12O2Si**

Rotational constants (GHz): 1.481, 0.640, 0.477

22
C#CC[C@@H](O)CC(=O)C[SiH3] C7H12O2Si
O 0.461 -1.384 1.828
C 0.259 2.782 -0.944
H 0.264 0.450 2.750
H -0.109 -4.016 -2.040
C 0.520 2.851 -2.119
C 0.280 1.265 1.019
H 0.530 3.381 1.050
H 1.343 1.060 0.849
C -0.540 0.185 0.333
Si 0.484 -2.919 -1.255
C -0.222 -1.204 0.837
H 0.752 2.933 -3.152
H -0.955 -3.191 0.712
C -0.044 2.652 0.479
H -1.100 2.861 0.658
H -0.391 0.214 -0.749
H 0.798 -1.790 -2.152
H -1.684 -2.074 -0.470
H -1.606 0.365 0.510
C -0.763 -2.353 0.043
H 1.715 -3.380 -0.592
O 0.007 1.312 2.405

**COC(=O)[C@@H]1C[C@@H](C)C(=O)O1, C7H10O4**

Rotational constants (GHz): 2.399, 0.680, 0.621

21
COC(=O)[C@@H]1C[C@@H](C)C(=O)O1 C7H10O4
C 0.541 1.449 -0.196
H 1.162 3.361 -2.699
H -0.574 -3.358 0.907
H -1.918 -2.884 -0.138
C -0.075 -0.801 1.928
O 1.137 1.906 -1.304
O -0.370 1.994 0.367
H -1.586 -0.497 0.510
C 0.292 -1.030 -0.402
C -0.787 -1.227 0.656
H -0.092 -0.785 -1.390
C 1.125 0.108 0.203
C 0.586 3.129 -1.812
O -0.364 -1.054 3.057
C -1.366 -2.624 0.765
H 0.910 -1.925 -0.481
H -0.465 2.995 -2.056
H -2.040 -2.685 1.616
H 2.175 0.068 -0.072
H 0.683 3.918 -1.071
O 1.026 -0.058 1.611

**COC(=O)[C@@H]1C[C@H](C)C(=O)O1, C7H10O4**

Rotational constants (GHz): 2.201, 0.727, 0.696

21
COC(=O)[C@@H]1C[C@H](C)C(=O)O1 C7H10O4
O -0.066 -1.762 0.449
C -0.225 1.409 -0.298
H 1.961 -0.329 0.054
H -0.752 2.356 -0.391
H 1.331 2.604 0.646
O -1.745 -1.267 -0.965
H -2.150 0.671 0.467
H -2.321 -2.626 -2.338
C 2.223 0.725 0.113
C -0.894 -0.998 0.033
H -1.767 -3.335 -0.795
O 1.147 1.229 2.976
C 0.568 1.118 1.938
H -0.580 -2.685 -1.939
C -1.092 0.427 0.512
H 3.039 0.835 0.824
C 1.028 1.562 0.561
C -1.586 -2.570 -1.544
H -0.018 1.036 -1.299
H 2.566 1.059 -0.865
O -0.665 0.540 1.859

**CC(C)CC(=O)c1ccnnn1, C8H11N3O**

Rotational constants (GHz): 2.401, 0.469, 0.416

23
CC(C)CC(=O)c1ccnnn1 C8H11N3O
H 1.238 2.212 0.499
C 0.495 -1.793 0.517
H 0.488 3.632 -0.227
H -2.375 2.439 -0.587
C 1.603 -2.592 0.740
O 1.745 -0.115 -0.530
H -1.486 3.387 -1.778
C 1.341 -3.781 1.386
C 0.293 2.630 0.155
H 2.588 -2.281 0.425
H 2.114 -4.496 1.628
C -0.607 0.353 -0.395
H 0.344 1.684 -1.760
N -0.909 -3.325 1.509
C 0.638 -0.458 -0.173
H -1.179 0.372 0.536
C -1.652 2.377 -1.403
H -0.376 2.726 1.013
H -1.230 -0.222 -1.089
H -2.100 1.788 -2.203
N -0.729 -2.164 0.898
C -0.347 1.759 -0.918
N 0.104 -4.131 1.760

**CSCN(C)/C=C\c1ccc(Cl)cc1, C11H14ClNS**

Rotational constants (GHz): 1.083, 0.243, 0.223

28
CSCN(C)/C=C\c1ccc(Cl)cc1 C11H14ClNS
H 2.410 1.403 0.383
H -0.851 3.825 -1.382
N 0.722 0.999 1.481
H -1.097 0.188 -0.660
S -0.911 3.150 0.880
H 1.371 2.958 1.591
C 1.580 0.706 0.441
C 0.472 2.373 1.786
H 0.774 3.875 -0.683
H 0.062 2.320 -1.177
C -0.850 -0.854 -0.822
C 0.772 -2.613 -0.992
Cl -2.799 -4.193 -1.809
H -0.319 0.248 3.095
C -1.543 -3.075 -1.394
H 0.204 2.472 2.838
H -1.191 0.068 1.566
C 0.483 -1.271 -0.718
C -1.862 -1.746 -1.151
H 0.003 -4.552 -1.525
H 0.205 -0.962 1.911
H -2.887 -1.415 -1.231
H 2.465 -0.440 -1.023
C -0.203 0.037 2.032
H 1.797 -2.955 -0.934
C -0.146 3.296 -0.746
C -0.228 -3.517 -1.323
C 1.567 -0.326 -0.429